Reaction enthalpies from bond strengths, computed (isolated molecules, 298.15 K, bond dissociation enthalpies in kJ/mol, machine-learned potential, ±2 kJ/mol):

ClC1CCCCC1Br + CCl -> CC1CCC(Br)C(Cl)C1 + Cl: ΔH -40 kJ/mol
  broken: C-H in ClC1CCCCC1Br 417, C-Cl in CCl 350
  formed: C-C in CC1CCC(Br)C(Cl)C1 376, H-Cl in Cl 431